## Proton affinities, calculated (gas phase, 298.15 K, machine-learned potential, ±0.5 kcal/mol)

### CCCN=CCO

{"ion_formed": "CCC[NH+]=CCO", "atom": "N", "proton_affinity_kcal_per_mol": 226.3}

### NCc1cc(N)n[nH]1

{"ion_formed": "NCc1cc(N)[nH+][nH]1", "atom": "N", "proton_affinity_kcal_per_mol": 228.9}
{"ion_formed": "NCc1cc([NH3+])n[nH]1", "atom": "N", "proton_affinity_kcal_per_mol": 215.9}
{"ion_formed": "Nc1cc(C[NH3+])[nH]n1", "atom": "N", "proton_affinity_kcal_per_mol": 214.0}

### Cc1nc(C2CC2)co1

{"ion_formed": "Cc1[nH+]c(C2CC2)co1", "atom": "N", "proton_affinity_kcal_per_mol": 223.0}